**Vibrations, computed (isolated molecules, harmonic)**

CC(=O)N(C)CC#N, C5H8N2O

Vibrational wavenumbers, cm⁻¹: 41, 82, 112, 131, 204, 270, 311, 348, 394, 430, 577, 591, 612, 766, 913, 952, 1008, 1050, 1060, 1156, 1179, 1259, 1320, 1374, 1397, 1442, 1465, 1472, 1488, 1501, 1509, 1537, 1740, 2293, 3030, 3055, 3070, 3100, 3128, 3144, 3174, 3178
Zero-point energy: 340.1 kJ/mol
Entropy at 298.15 K (vibrations below 60 cm^-1 counted as 60): 390.8 J/(mol K)
Rotational constants (GHz): 3.478, 1.424, 1.199

CC(=O)N(C)CCO, C5H11NO2

Vibrational wavenumbers, cm⁻¹: 26, 87, 110, 142, 180, 208, 292, 330, 402, 454, 514, 537, 594, 618, 732, 881, 906, 1015, 1058, 1066, 1084, 1136, 1155, 1185, 1237, 1288, 1331, 1377, 1396, 1404, 1458, 1465, 1478, 1488, 1489, 1509, 1513, 1525, 1545, 1696, 3001, 3029, 3036, 3054, 3056, 3094, 3114, 3126, 3172, 3176, 3670
Zero-point energy: 433.3 kJ/mol
Entropy at 298.15 K (vibrations below 60 cm^-1 counted as 60): 397.6 J/(mol K)
Rotational constants (GHz): 2.911, 1.653, 1.207

CC(=O)N(C)CCc1ccccc1, C11H15NO

Vibrational wavenumbers, cm⁻¹: 50, 58, 69, 92, 107, 145, 178, 190, 267, 312, 351, 412, 417, 432, 472, 505, 572, 598, 600, 629, 712, 729, 768, 779, 860, 911, 932, 959, 979, 988, 1007, 1019, 1023, 1050, 1059, 1068, 1101, 1140, 1155, 1174, 1200, 1212, 1234, 1272, 1314, 1335, 1361, 1365, 1391, 1397, 1438, 1466, 1480, 1488, 1490, 1496, 1499, 1508, 1533, 1536, 1632, 1654, 1719, 3023, 3037, 3048, 3050, 3091, 3097, 3124, 3131, 3162, 3166, 3169, 3177, 3187, 3198, 3209
Zero-point energy: 632.5 kJ/mol
Entropy at 298.15 K (vibrations below 60 cm^-1 counted as 60): 471.4 J/(mol K)
Rotational constants (GHz): 1.289, 0.610, 0.533

CC(=O)N(C)CCl, C4H8ClNO

Vibrational wavenumbers, cm⁻¹: 63, 86, 110, 164, 202, 318, 391, 418, 464, 595, 605, 674, 761, 948, 984, 1042, 1062, 1154, 1162, 1245, 1313, 1336, 1392, 1431, 1456, 1480, 1500, 1505, 1515, 1528, 1756, 3044, 3053, 3114, 3124, 3126, 3177, 3185, 3205
Zero-point energy: 321.1 kJ/mol
Entropy at 298.15 K (vibrations below 60 cm^-1 counted as 60): 379.9 J/(mol K)
Rotational constants (GHz): 3.246, 1.523, 1.202

CC(=O)N(C)CF, C4H8FNO

Vibrational wavenumbers, cm⁻¹: 86, 90, 99, 168, 192, 313, 423, 469, 488, 602, 633, 780, 969, 988, 1024, 1062, 1084, 1156, 1196, 1290, 1353, 1390, 1422, 1433, 1468, 1484, 1495, 1500, 1527, 1538, 1756, 3053, 3056, 3101, 3128, 3130, 3168, 3171, 3177
Zero-point energy: 325.8 kJ/mol
Entropy at 298.15 K (vibrations below 60 cm^-1 counted as 60): 370.2 J/(mol K)
Rotational constants (GHz): 3.592, 2.275, 1.586

CC(=O)N(C)CN(C)C, C6H14N2O

Vibrational wavenumbers, cm⁻¹: 60, 72, 77, 95, 143, 206, 248, 258, 298, 326, 352, 378, 438, 448, 564, 593, 601, 786, 871, 976, 1024, 1050, 1057, 1064, 1072, 1124, 1148, 1164, 1203, 1244, 1292, 1310, 1338, 1394, 1418, 1443, 1449, 1467, 1474, 1483, 1492, 1495, 1501, 1503, 1506, 1509, 1519, 1536, 1730, 2949, 2970, 3020, 3041, 3050, 3072, 3077, 3086, 3110, 3121, 3124, 3129, 3156, 3172
Zero-point energy: 537.6 kJ/mol
Entropy at 298.15 K (vibrations below 60 cm^-1 counted as 60): 432.5 J/(mol K)
Rotational constants (GHz): 2.850, 1.042, 0.912